**Computed electron affinities of radicals (isolated molecules, 298.15 K, machine-learned potential, ±0.5 kcal/mol)**

radical: anion; electron affinity (kcal/mol)
- [NH]Cc1ccc2cc(N)oc2c1: [NH-]Cc1ccc2cc(N)oc2c1; 22.6
- [NH]c1cc2ccc(CN)cc2o1: [NH-]c1cc2ccc(CN)cc2o1; 44.0
- CS(=O)(=O)[CH]CCCO[N+](=O)[O-]: CS(=O)(=O)[CH-]CCCO[N+](=O)[O-]; 52.6
- [CH2]S(=O)(=O)c1cccc2cc(CN)[nH]c12: [CH2-]S(=O)(=O)c1cccc2cc(CN)[nH]c12; 57.5
- [CH2]S(=O)(=O)CCCCO[N+](=O)[O-]: [CH2-]S(=O)(=O)CCCCO[N+](=O)[O-]; 59.3
- CS(=O)(=O)c1cccc2c1[N]C(CN)=C2: CS(=O)(=O)c1cccc2cc(CN)[n-]c12; 74.2